# Bonds broken and formed, calculated (isolated molecules, 298.15 K, bond dissociation enthalpies in kcal/mol, ±0.7 kcal/mol)

c1ncnc(COC23CCCNCCC2NCC3)n1 + chlorine, ClCl → ClC1CC2NCCC2(OCc2ncncn2)CCCN1 + hydrogen chloride, Cl: ΔH -37.3 kcal/mol
  broken: C-H in c1ncnc(COC23CCCNCCC2NCC3)n1 91.6, Cl-Cl in chlorine, ClCl 57.8
  formed: C-Cl in ClC1CC2NCCC2(OCc2ncncn2)CCCN1 83.7, H-Cl in hydrogen chloride, Cl 103.0

C=Cc1cc(NC(C)=O)nc(OC(C)=O)n1 + hydrogen chloride, Cl → acetyl chloride, CC(=O)Cl + C=Cc1cc(N)nc(OC(C)=O)n1: ΔH 9.3 kcal/mol
  broken: C-N in C=Cc1cc(NC(C)=O)nc(OC(C)=O)n1 91.6, Cl-H in hydrogen chloride, Cl 103.0
  formed: C-Cl in acetyl chloride, CC(=O)Cl 84.2, N-H in C=Cc1cc(N)nc(OC(C)=O)n1 101.1